# Calculated heats of reaction (gas phase, 298.15 K, ±0.03 eV)

reaction,type,reaction enthalpy (eV)
CC(=O)OCC(C)CF + O → CC(=O)O + CC(CO)CF,hydrolysis of the C(=O)-O bond,0.178
CC(=O)OCC(C)CF + ClCl → CC(=O)OCC(CF)CCl + Cl,chlorination of a saturated carbon,-1.196
CC(=O)OCC(C)CF + C → CC + CC(CF)COC=O,exchange of groups with methane,0.432
CC(=O)OCC(C)CF + C → CC + CC(=O)OCCCF,exchange of groups with methane,0.182
CC(=O)OCC(C)CF + ClCl → CC(=O)OCC(C)C(F)Cl + Cl,chlorination of a saturated carbon,-1.355
Cc1cnccc1N(C)C + ClCl → Cc1c(N(C)C)ccnc1Cl + Cl,chlorination of the aromatic ring,-1.356
Cc1cnccc1N(C)C + ClCl → CN(C)c1ccncc1CCl + Cl,chlorination of a saturated carbon,-1.176
Cc1cnccc1N(C)C + ClCl → Cc1cnccc1N(C)CCl + Cl,chlorination of a saturated carbon,-1.427
Cc1cnccc1N(C)C + O[N+](=O)[O-] → Cc1c(N(C)C)ccnc1[N+](=O)[O-] + O,nitration of the aromatic ring with nitric acid,-1.233
Cc1cnccc1N(C)C + O[N+](=O)[O-] → Cc1cnc([N+](=O)[O-])cc1N(C)C + O,nitration of the aromatic ring with nitric acid,-1.313
Cc1cnccc1N(C)C + ClCl → Cc1cncc(Cl)c1N(C)C + Cl,chlorination of the aromatic ring,-1.071
SC1CCC(c2ccco2)C1 + ClCl → SC1CCC(c2cc(Cl)co2)C1 + Cl,chlorination of the aromatic ring,-1.141
SC1CCC(c2ccco2)C1 + ClCl → SC1CCC(Cl)(c2ccco2)C1 + Cl,chlorination of a saturated carbon,-1.316
SC1CCC(c2ccco2)C1 + O[N+](=O)[O-] → O=[N+]([O-])c1ccoc1C1CCC(S)C1 + O,nitration of the aromatic ring with nitric acid,-1.230
SC1CCC(c2ccco2)C1 + O[N+](=O)[O-] → O=[N+]([O-])c1ccc(C2CCC(S)C2)o1 + O,nitration of the aromatic ring with nitric acid,-1.161
SC1CCC(c2ccco2)C1 + ClCl → SC1CCC(c2ccc(Cl)o2)C1 + Cl,chlorination of the aromatic ring,-1.160
SC1CCC(c2ccco2)C1 + ClCl → SC1CCC(c2ccco2)C1Cl + Cl,chlorination of a saturated carbon,-1.338